A relaxed molecule: computed positions (Å); atoms in no particular order

H1: at (-1.439, 0.958, -1.791)
C2: at (-0.145, 0.232, 0.711)
S3: at (0.805, 1.305, -2.393)
H4: at (-1.035, 0.843, 0.878)
H5: at (-0.909, -0.326, -2.880)
H6: at (0.468, 0.261, 3.369)
Si7: at (0.277, -0.713, 2.276)
S8: at (-0.424, -0.900, -0.656)
H9: at (1.518, -1.482, 2.077)
H10: at (0.688, 0.894, 0.460)
H11: at (1.638, 0.295, -2.668)
C12: at (-0.628, 0.266, -2.012)
H13: at (-0.819, -1.633, 2.629)

SMILES: [SiH3]CSCS